**Conformers (computed, isolated molecules, atoms numbered as in the SMILES, hydrogens last, ±0.1 kcal/mol)**

C1CC[C@H]2[C@@H](C1)CN[C@H]1CCOC[C@H]21

conformer,shape,energy above the lowest (kcal/mol)
1,differs in other angles,0.00
2,differs in other angles,3.14
3,differs in other angles,4.82
4,differs in other angles,6.12
5,differs in other angles,7.72

C1CC[C@H]2[C@H](C1)CNC[C@H]1NCO[C@@H]21

conformer,shape,energy above the lowest (kcal/mol)
1,C14 on C4 equatorial; C7 on C5 equatorial; hydrogen bond N11-H···N8 2.27 Å,0.00
2,C14 on C4 equatorial; C7 on C5 equatorial,5.22

C1CC[C@H]2[C@@H](C1)CNC[C@H]1NCO[C@H]21

conformer,shape,energy above the lowest (kcal/mol)
1,C14 on C4 axial; C7 on C5 equatorial,0.00
2,C14 on C4 axial; C7 on C5 equatorial,3.29
3,differs in other angles,4.91
4,differs in other angles,5.57
5,differs in other angles,5.57

C1CC[C@H]2[C@@H](C1)CNC[C@@H]1NCO[C@H]21

conformer,shape,energy above the lowest (kcal/mol)
1,C14 on C4 axial; C7 on C5 equatorial,0.00
2,differs in other angles,2.46
3,differs in other angles,4.00
4,differs in other angles,5.95
5,differs in other angles,6.82

C1CC[C@H]2[C@H](C1)COC[C@@H]2CO[C@@H]1CCOC[C@H]2CCNC[C@@H]2C1

conformer,shape,energy above the lowest (kcal/mol)
1,C9-C10-C11-O12 154°; C10-C11-O12-C13 -176°; C11-O12-C13-C14 -78°; C10 on C4 equatorial; C7 on C5 equatorial; C3 on C4 equatorial; C6 on C5 equatorial; C11 on C10 equatorial; C17 on C18 equatorial; C24 on C23 equatorial,0.00
2,C9-C10-C11-O12 -61°; C10-C11-O12-C13 -110°; C11-O12-C13-C14 -84°,4.00
3,C9-C10-C11-O12 62°; C10-C11-O12-C13 -168°; C11-O12-C13-C14 -72°,4.41
4,C9-C10-C11-O12 50°; C10-C11-O12-C13 63°; C11-O12-C13-C14 -166°,4.75
5,C9-C10-C11-O12 60°; C10-C11-O12-C13 -109°; C11-O12-C13-C14 -81°,5.72

C1CC[C@H]2[C@H](C1)COC[C@@H]2CO[C@@H]1CCOC[C@@H]2CCNC[C@H]2C1

conformer,shape,energy above the lowest (kcal/mol)
1,C9-C10-C11-O12 -68°; C10-C11-O12-C13 -154°; C11-O12-C13-C14 -71°; C10 on C4 equatorial; C7 on C5 equatorial; C3 on C4 equatorial; C6 on C5 equatorial; C11 on C10 equatorial; C17 on C18 equatorial; C24 on C23 equatorial,0.00
2,C9-C10-C11-O12 154°; C10-C11-O12-C13 161°; C11-O12-C13-C14 -168°,8.61
3,C9-C10-C11-O12 65°; C10-C11-O12-C13 -167°; C11-O12-C13-C14 -163°,8.81
4,C9-C10-C11-O12 61°; C10-C11-O12-C13 79°; C11-O12-C13-C14 -115°,9.37
5,C9-C10-C11-O12 58°; C10-C11-O12-C13 169°; C11-O12-C13-C14 -164°,9.81